Computed electron affinities of radicals (isolated molecules, 298.15 K, ±0.02 eV)

radical	anion	electron affinity (eV)
[NH]C(=O)CC=CC(=O)CC=O	[NH-]C(=O)CC=CC(=O)CC=O	3.510
NC(=O)[CH]C=CC(=O)CC=O	NC(=O)[CH-]C=CC(=O)CC=O	2.785
NC(=O)CC=CC(=O)[CH]C=O	NC(=O)CC=CC(=O)[CH-]C=O	3.481